Electron affinities of radicals, computed (gas phase, 298.15 K, from a machine-learned potential, ±0.5 kcal/mol)

radical	anion	electron affinity (kcal/mol)
CN(C)[CH]C(=O)NC[N+](=O)[O-]	CN(C)[CH-]C(=O)NC[N+](=O)[O-]	40.5
CN(C)CC(=O)[N]C[N+](=O)[O-]	CN(C)CC(=O)[N-]C[N+](=O)[O-]	82.5